Bonds broken and formed (computed, gas phase, 298.15 K, bond dissociation enthalpies in kJ/mol, machine-learned potential, ±2 kJ/mol)

CCCC=NCC=O + OO -> CCCC(O)=NCC=O + O: ΔH -323 kJ/mol
  broken: C-H in CCCC=NCC=O 407, O-O in OO 210
  formed: C-O in CCCC(O)=NCC=O 444, H-O in O 496